**Computed reaction enthalpies from bond strengths (isolated molecules, 298.15 K, bond dissociation enthalpies in kcal/mol, from a machine-learned potential, ±0.5 kcal/mol)**

COC(=O)OCCO + water, O → COC(=O)OCO + methanol, CO; broken C-C in COC(=O)OCCO 87.7, O-H in water, O 118.6; formed C-O in COC(=O)OCO 101.4, C-H in methanol, CO 96.0; ΔH 206.3 - 197.4 = 8.9 kcal/mol